Calculated proton affinity by substituent (gas phase, 298.15 K, from a machine-learned potential, ±0.6 kcal/mol)

{"substituent": "methoxy", "molecule": "C=Cc1cccc(S(=O)(=O)NCOC)c1", "product": "C=Cc1cccc(S(=O)(=[OH+])NCOC)c1", "proton_affinity_kcal_per_mol": 203.9}
{"substituent": "hydroxymethyl", "molecule": "C=Cc1cccc(S(=O)(=O)NCCO)c1", "product": "C=Cc1cccc(S(=O)(=[OH+])NCCO)c1", "proton_affinity_kcal_per_mol": 209.3}
{"substituent": "cyclopropyl", "molecule": "C=Cc1cccc(S(=O)(=O)NCC2CC2)c1", "product": "C=Cc1cccc(S(=O)(=[OH+])NCC2CC2)c1", "proton_affinity_kcal_per_mol": 201.6}
{"substituent": "cyano", "molecule": "C=Cc1cccc(S(=O)(=O)NCC#N)c1", "product": "C=Cc1cccc(S(=O)(=[OH+])NCC#N)c1", "proton_affinity_kcal_per_mol": 192.2}
{"substituent": "tert-butyl", "molecule": "C=Cc1cccc(S(=O)(=O)NCC(C)(C)C)c1", "product": "C=Cc1cccc(S(=O)(=[OH+])NCC(C)(C)C)c1", "proton_affinity_kcal_per_mol": 201.7}
{"substituent": "nitro", "molecule": "C=Cc1cccc(S(=O)(=O)NC[N+](=O)[O-])c1", "product": "C=Cc1cccc(S(=O)(=[OH+])NC[N+](=O)[O-])c1", "proton_affinity_kcal_per_mol": 194.2}
{"substituent": "methylsulfonyl", "molecule": "C=Cc1cccc(S(=O)(=O)NCS(C)(=O)=O)c1", "product": "C=Cc1cccc(S(=O)(=[OH+])NCS(C)(=O)=O)c1", "proton_affinity_kcal_per_mol": 204.5}
{"substituent": "methyl", "molecule": "C=Cc1cccc(S(=O)(=O)NCC)c1", "product": "C=Cc1cccc(S(=O)(=[OH+])NCC)c1", "proton_affinity_kcal_per_mol": 199.3}